Conformers, computed (isolated molecules, atoms numbered as in the SMILES, hydrogens last, ±0.1 kcal/mol)

**c1nnc2c(n1)OCCCO2**

| conformer | shape | relative energy (kcal/mol) |
| --- | --- | --- |
| 1 | differs in other angles | 0.00 |
| 2 | differs in other angles | 1.47 |

**C=CCOc1cccc(SC)c1**

| conformer | shape | relative energy (kcal/mol) |
| --- | --- | --- |
| 1 | C1-C2-C3-O4 0°; C2-C3-O4-C5 -180°; C3-O4-C5-C6 0°; C8-C9-S10-C11 -180° | 0.00 |
| 2 | C1-C2-C3-O4 -126°; C2-C3-O4-C5 -177°; C3-O4-C5-C6 -2°; C8-C9-S10-C11 -179° | 0.10 |
| 3 | C1-C2-C3-O4 1°; C2-C3-O4-C5 180°; C3-O4-C5-C6 -179°; C8-C9-S10-C11 -55° | 1.18 |
| 4 | C1-C2-C3-O4 -124°; C2-C3-O4-C5 -178°; C3-O4-C5-C6 -179°; C8-C9-S10-C11 -56° | 1.31 |
| 5 | C1-C2-C3-O4 -1°; C2-C3-O4-C5 180°; C3-O4-C5-C6 0°; C8-C9-S10-C11 -62° | 1.38 |

**O=C(O)[C@H]1O[C@@H]1F**

| conformer | shape | relative energy (kcal/mol) |
| --- | --- | --- |
| 1 | O1-C2-O3-H8 -1°; O1-C2-C4-O5 -29° | 0.00 |
| 2 | O1-C2-O3-H8 -1°; O1-C2-C4-O5 153° | 0.15 |
| 3 | O1-C2-O3-H8 -175°; O1-C2-C4-O5 176°; hydrogen bond O3-H···O5 2.05 Å | 1.15 |

**N#CC[C@H]1C=CCC[C@@H]1C(F)F**

| conformer | shape | relative energy (kcal/mol) |
| --- | --- | --- |
| 1 | C2-C3-C4-C5 -66°; C8-C9-C10-F11 -69° | 0.00 |
| 2 | C2-C3-C4-C5 56°; C8-C9-C10-F11 172° | 0.60 |
| 3 | C2-C3-C4-C5 174°; C8-C9-C10-F11 55° | 0.64 |
| 4 | C2-C3-C4-C5 59°; C8-C9-C10-F11 171° | 0.69 |
| 5 | C2-C3-C4-C5 172°; C8-C9-C10-F11 52° | 1.62 |